Conformers of C[S@@](=O)/C=C/OCOC(F)(F)F (computed, gas phase, atoms numbered as in the SMILES, hydrogens last, ±0.4 kJ/mol):

conformer: shape, ΔE (kJ/mol)
1: C1-S2-C4-C5 -118°; C4-C5-O6-C7 -9°; C5-O6-C7-O8 70°; O6-C7-O8-C9 76°; C7-O8-C9-F10 -67°, 0.00
2: C1-S2-C4-C5 -117°; C4-C5-O6-C7 -173°; C5-O6-C7-O8 70°; O6-C7-O8-C9 75°; C7-O8-C9-F10 51°, 1.25
3: C1-S2-C4-C5 -116°; C4-C5-O6-C7 6°; C5-O6-C7-O8 -75°; O6-C7-O8-C9 162°; C7-O8-C9-F10 175°, 3.90
4: C1-S2-C4-C5 128°; C4-C5-O6-C7 172°; C5-O6-C7-O8 -69°; O6-C7-O8-C9 -78°; C7-O8-C9-F10 -54°, 5.94
5: C1-S2-C4-C5 -119°; C4-C5-O6-C7 168°; C5-O6-C7-O8 -75°; O6-C7-O8-C9 170°; C7-O8-C9-F10 177°, 7.60